## Bonds broken and formed, calculated (isolated molecules, 298.15 K, bond dissociation enthalpies in kJ/mol, from a machine-learned potential, ±2 kJ/mol)

COCC=CC(=O)CN + hydrogen bromide, Br → COCC=CC(=O)CBr + ammonia, N: ΔH -8.4 kJ/mol
  broken: C-N in COCC=CC(=O)CN 336.3, Br-H in hydrogen bromide, Br 364.7
  formed: C-Br in COCC=CC(=O)CBr 260.8, N-H in ammonia, N 448.6